# Enthalpies of isomers, computed (gas phase, 298.15 K, from a machine-learned potential, ±0.9 kJ/mol)

## C12H14O

isomer,relative enthalpy (kJ/mol)
O=C[C@@H]1CC[C@@H](c2ccccc2)C1,2.3
O=C[C@@H]1CC[C@H](c2ccccc2)C1,0.0

## C6H9NO2S

isomer,relative enthalpy (kJ/mol)
CS/C=C\C=N/OC(C)=O,11.6
CS/C=C/C=N/OC(C)=O,8.7
CS/C=C\C=N\OC(C)=O,10.9
CS/C=C/C=N\OC(C)=O,0.0

## C17H22N2O

isomer,relative enthalpy (kJ/mol)
CCN1[C@@H](C)CC[C@@]1(C#Cc1ccccc1C)/C=N/O,0.0
CCN1[C@@H](C)CC[C@]1(C#Cc1ccccc1C)/C=N/O,11.2
CCN1[C@@H](C)CC[C@@]1(C#Cc1ccccc1C)/C=N\O,3.7
CCN1[C@@H](C)CC[C@]1(C#Cc1ccccc1C)/C=N\O,14.2

## C7H11NO4

isomer,relative enthalpy (kJ/mol)
O=C[C@@H]1CCC[C@H](O[N+](=O)[O-])C1,0.0
O=C[C@@H]1CCC[C@@H](O[N+](=O)[O-])C1,0.4